**Computed conformers (gas phase, atoms numbered as in the SMILES, hydrogens last, ±0.004 eV)**

**C1CC[C@H]2C[C@H]3CCN[C@@H]3C[C@@H]2NC1**

conformer	shape	relative energy (eV)
1	C3 on C4 equatorial; C7 on C6 equatorial; N9 on C10 equatorial; N13 on C12 equatorial	0.000
2	C3 on C4 equatorial; C7 on C6 equatorial; N9 on C10 equatorial; N13 on C12 equatorial	0.059
3	C3 on C4 equatorial; C7 on C6 equatorial; N9 on C10 equatorial; N13 on C12 equatorial	0.061
4	C3 on C4 equatorial; C7 on C6 equatorial; N9 on C10 equatorial; N13 on C12 equatorial	0.173

**C1CC[C@H]2C[C@@H]3CCN[C@H]3C[C@H]2NC1**

conformer	shape	relative energy (eV)
1	C3 on C4 axial; C7 on C6 equatorial; N9 on C10 equatorial; N13 on C12 equatorial	0.000
2	C3 on C4 axial; C7 on C6 equatorial; N9 on C10 equatorial; N13 on C12 equatorial	0.103
3	C3 on C4 axial; C7 on C6 equatorial; N9 on C10 equatorial; N13 on C12 equatorial	0.124
4	differs in other angles	0.258

**N#CC[C@H]1C(=O)OC[C@H]1c1ccco1**

conformer	shape	relative energy (eV)
1	C2-C3-C4-C5 177°; C8-C9-C10-C11 -133°	0.000
2	C2-C3-C4-C5 -58°; C8-C9-C10-C11 20°	0.068
3	C2-C3-C4-C5 -52°; C8-C9-C10-C11 -137°	0.124
4	C2-C3-C4-C5 -58°; C8-C9-C10-C11 -142°	0.139
5	C2-C3-C4-C5 67°; C8-C9-C10-C11 -140°	0.188

**N#CC[C@H]1C(=O)OC[C@@H]1c1ccco1**

conformer	shape	relative energy (eV)
1	C2-C3-C4-C5 -71°; C8-C9-C10-C11 123°	0.000
2	C2-C3-C4-C5 173°; C8-C9-C10-C11 117°	0.025
3	C2-C3-C4-C5 -68°; C8-C9-C10-C11 0°	0.052

**O=S(=O)(c1nn[nH]n1)c1cnnnc1NC[C@H]1Cc2cc[nH]c2C1**

conformer	shape	relative energy (eV)
1	O1-S2-C4-N5 37°; O1-S2-C9-C10 -9°; N13-C14-N15-C16 -6°; C14-N15-C16-C17 -103°; N15-C16-C17-C18 -66°; hydrogen bond N15-H···O3 2.11 Å	0.000
2	O1-S2-C4-N5 -161°; O1-S2-C9-C10 146°; N13-C14-N15-C16 5°; C14-N15-C16-C17 111°; N15-C16-C17-C18 -62°; hydrogen bond N15-H···O1 2.07 Å	0.062
3	O1-S2-C4-N5 -169°; O1-S2-C9-C10 148°; N13-C14-N15-C16 -5°; C14-N15-C16-C17 -76°; N15-C16-C17-C18 -176°; hydrogen bond N15-H···O1 2.07 Å	0.363

**C[S@](=O)[C@](N)(O)Cc1ccco1**

conformer	shape	relative energy (eV)
1	C1-S2-C4-N5 -178°; S2-C4-N5-H16 -169°; S2-C4-O6-H18 43°; S2-C4-C7-C8 -48°; C4-C7-C8-C9 -76°; hydrogen bond O6-H···O3 2.11 Å	0.000
2	C1-S2-C4-N5 61°; S2-C4-N5-H16 -80°; S2-C4-O6-H18 -85°; S2-C4-C7-C8 58°; C4-C7-C8-C9 -116°	0.010
3	C1-S2-C4-N5 -76°; S2-C4-N5-H16 169°; S2-C4-O6-H18 -48°; S2-C4-C7-C8 165°; C4-C7-C8-C9 -112°; hydrogen bond O6-H···O3 2.24 Å	0.010
4	C1-S2-C4-N5 -175°; S2-C4-N5-H16 -176°; S2-C4-O6-H18 43°; S2-C4-C7-C8 -168°; C4-C7-C8-C9 -62°; hydrogen bond O6-H···O3 2.11 Å	0.017
5	C1-S2-C4-N5 67°; S2-C4-N5-H16 45°; S2-C4-O6-H18 -156°; S2-C4-C7-C8 180°; C4-C7-C8-C9 119°	0.027